Binding of pairs of molecules (calculated, isolated molecules, best geometry found, against the relaxed molecules far apart, ±0.4 kJ/mol):

| pair | interaction energy (kJ/mol) | closest contact |
| --- | --- | --- |
| OCC[C@@H]1C=N1 with CC | -1.4 | H···H 2.18 Å |
| O[C@@H]1O[C@@H]1F with Cc1ccccc1 | -20.8 | H···C 2.50 Å |
| CC(=O)CBr with Cc1ccccc1 | -26.9 | O···H 2.49 Å |
| C/N=C/C(N)=O with F | -55.8 | O···H 1.61 Å |